Electron affinities of radicals, calculated (isolated molecules, 298.15 K, machine-learned potential, ±0.02 eV)

radical: anion; electron affinity (eV)
CCOC1CC[N]CC1: CCOC1CC[N-]CC1; 0.910
c1cc2c(cn1)[N]C2: c1cc2c(cn1)[N-]C2; 1.818
NC(=O)[CH]CC(Br)C(F)(F)F: NC(=O)[CH-]CC(Br)C(F)(F)F; 2.051
O=C1[CH]CCC1C(F)F: O=C1[CH-]CCC1C(F)F; 2.080
O=C1CCC[C]1C(F)F: O=C1CCC[C-]1C(F)F; 2.396
[CH2]C(=O)CC[N+](=O)[O-]: [CH2-]C(=O)CC[N+](=O)[O-]; 2.418
CC(=O)[CH]C[N+](=O)[O-]: CC(=O)[CH-]C[N+](=O)[O-]; 2.536
[NH]C(=O)CCC(Br)C(F)(F)F: [NH-]C(=O)CCC(Br)C(F)(F)F; 3.355
C#Cc1cc(C([O])=O)n[nH]1: C#Cc1cc(C(=O)[O-])n[nH]1; 3.604
[C]#Cc1cc(C(=O)O)n[nH]1: [C-]#Cc1cc(C(=O)O)n[nH]1; 3.899
C#CC1=CC(C(=O)O)=N[N]1: C#Cc1cc(C(=O)O)n[n-]1; 4.043